A relaxed molecule: calculated positions (Å); atoms in no particular order

Positions:
H1 2.826 2.981 -2.623
C2 0.828 0.972 -0.783
H3 -2.173 -1.941 -0.814
O4 -1.692 -2.400 2.501
O5 -0.790 -0.211 -2.046
C6 2.428 2.451 -1.769
C7 -1.607 -1.908 0.119
C8 1.486 1.154 0.430
H9 -3.293 -1.643 1.424
H10 -2.849 -3.325 1.136
H11 1.149 0.674 1.334
O12 -1.187 0.155 1.271
C13 -0.341 0.064 -0.954
C14 -2.450 -2.329 1.310
H15 3.134 2.149 1.384
N16 3.071 2.634 -0.610
C17 2.599 1.989 0.457
C18 1.315 1.635 -1.908
H19 0.829 1.507 -2.863
C20 -1.051 -0.521 0.274
H21 -0.761 -2.589 -0.012
H22 -1.471 -1.495 2.738

Bonds of each atom but hydrogen, with their lengths:
C2: C8 1.392, C13 1.490, C18 1.394
O4: C14 1.414, H22 0.961
O5: C13 1.212
C6: H1 1.081, N16 1.338, C18 1.387
C7: H3 1.092, C14 1.519, C20 1.502, H21 1.094
C8: C2 1.392, H11 1.078, C17 1.392
O12: C20 1.212
C13: C2 1.490, O5 1.212, C20 1.534
C14: O4 1.414, C7 1.519, H9 1.093, H10 1.087
N16: C6 1.338, C17 1.333
C17: C8 1.392, H15 1.082, N16 1.333
C18: C2 1.394, C6 1.387, H19 1.079
C20: C7 1.502, O12 1.212, C13 1.534

Double bonds: O5=C13, O12=C20
Aromatic bonds: C2:C8, C2:C18, C6:N16, C6:C18, C8:C17, N16:C17

SMILES: O=C(CCO)C(=O)c1ccncc1

Atoms in the order of the SMILES: O12, C20, C7, C14, O4, C13, O5, C2, C18, C6, N16, C17, C8